# Computed tautomers (gas phase, 298.15 K, from a machine-learned potential, ±1.7 kJ/mol)

tautomer A                   tautomer B                   ΔH (A to B) (kJ/mol)  ΔG (A to B) (kJ/mol)
CS(=O)(=O)CNC=C[N+](=O)[O-]  CS(=O)(=O)CN=CC[N+](=O)[O-]  16                    13
CS(=O)(=O)CN=CC=[N+]([O-])O  CS(=O)(=O)CN=CC[N+](=O)[O-]  -16                   -22
CS(=O)(=O)CNC=C=[N+]([O-])O  CS(=O)(=O)CN=CC[N+](=O)[O-]  -155                  -156
CSCC=NC=C(O)O                CSCC=NCC(=O)O                -64                   -65
CSCC=NCC(=N)O                CSCC=NCC(N)=O                -51                   -52
CSCC=NC=C(N)O                CSCC=NCC(N)=O                -64                   -66
C=C(O)OCN=CCSC               CSCC=NCOC(C)=O               -106                  -109
CSCNC=C=[N+]([O-])O          CSCN=CC[N+](=O)[O-]          -159                  -157
CSCNC=C[N+](=O)[O-]          CSCN=CC[N+](=O)[O-]          27                    23
CSCN=CC=[N+]([O-])O          CSCN=CC[N+](=O)[O-]          -15                   -20
N#CCC=NC=[N+]([O-])O         N#CCC=NC[N+](=O)[O-]         -32                   -35
N#CCN=CCC(=N)O               N#CCN=CCC(N)=O               -53                   -53
N#CCNC=CC(=N)O               N#CCN=CCC(N)=O               -46                   -48
N#CCN=CC=C(N)O               N#CCN=CCC(N)=O               -20                   -24
N#CCNC=CC(N)=O               N#CCN=CCC(N)=O               19                    18
N=C(O)CC=NC=C(N)O            NC(=O)CC=NCC(N)=O            -117                  -119
N=C(O)CC=NCC(=N)O            NC(=O)CC=NCC(N)=O            -105                  -106
N=C(O)CN=CC=C(N)O            NC(=O)CC=NCC(N)=O            -95                   -96
N=C(O)C=CNCC(N)=O            NC(=O)CC=NCC(N)=O            -42                   -43
NC(O)=CC=NCCO                NC(=O)CC=NCCO                -57                   -56
NC(=O)C=CNCCO                NC(=O)CC=NCCO                15                    15
N=C(O)C=CNCCO                NC(=O)CC=NCCO                -48                   -49
N=C(O)CC=NCCO                NC(=O)CC=NCCO                -53                   -53
N=C(O)C=CNCCl                NC(=O)CC=NCCl                -30                   -32
NC(O)=CC=NCCl                NC(=O)CC=NCCl                -18                   -21
NC(=O)C=CNCCl                NC(=O)CC=NCCl                32                    32
N=C(O)CC=NCCl                NC(=O)CC=NCCl                -55                   -55
N=C(O)CC=NCF                 NC(=O)CC=NCF                 -54                   -53
NC(=O)C=CNCF                 NC(=O)CC=NCF                 26                    27
NC(O)=CC=NCF                 NC(=O)CC=NCF                 -28                   -32
N=C(O)C=CNCF                 NC(=O)CC=NCF                 -42                   -42
N=C(O)C=CNCO                 NC(=O)CC=NCO                 -33                   -35
N=C(O)CC=NCO                 NC(=O)CC=NCO                 -54                   -54
NC(O)=CC=NCO                 NC(=O)CC=NCO                 -23                   -26
NC(=O)C=CNCO                 NC(=O)CC=NCO                 28                    27